Proton affinities of COC(=O)c1cccc(OCCO)c1, calculated (isolated molecules, 298.15 K, ±0.6 kcal/mol)

ion formed,atom,proton affinity (kcal/mol)
COC(=[OH+])c1cccc(OCCO)c1,O,203.6
COC(=O)c1cccc([OH+]CCO)c1,O,195.6
COC(=O)c1cccc(OCC[OH2+])c1,O,191.2